Enthalpies of homolysis (computed, isolated molecules, 298.15 K, ±1.9 kJ/mol)

CC(=O)CS(C)(=O)=O:

bond: radicals formed; enthalpy of homolysis (kJ/mol)
C-H: [CH2]S(=O)(=O)CC(C)=O + hydrogen atom ([H]); 437.8
C-H: CC(=O)[CH]S(C)(=O)=O + hydrogen atom ([H]); 414.4
C-H: [CH2]C(=O)CS(C)(=O)=O + hydrogen atom ([H]); 403.1
C-C: methyl radical ([CH3]) + CS(=O)(=O)C[C]=O; 368.8
C-C: acetyl radical (C[C]=O) + [CH2]S(C)(=O)=O; 358.7
C-S: CC(=O)C[S](=O)=O + methyl radical ([CH3]); 310.9
C-S: [CH2]C(C)=O + C[S](=O)=O; 274.3

CC(=O)C[N+](=O)[O-]:

C-H: [CH2]C(=O)C[N+](=O)[O-] + hydrogen atom ([H]); 402.5
C-H: CC(=O)[CH][N+](=O)[O-] + hydrogen atom ([H]); 401.3
C-C: methyl radical ([CH3]) + O=[C]C[N+](=O)[O-]; 363.7
C-C: acetyl radical (C[C]=O) + [CH2][N+](=O)[O-]; 336.0
C-N: [CH2]C(C)=O + O=[N+][O-]; 217.5